Bonds broken and formed (calculated, isolated molecules, 298.15 K, bond dissociation enthalpies in kcal/mol, machine-learned potential, ±0.5 kcal/mol)

CCc1nc(C(N)=O)cs1 + hydrogen sulfide, S → NS + CCc1nc(C=O)cs1: ΔH 35.5 kcal/mol
  broken: N-C in CCc1nc(C(N)=O)cs1 103.5, S-H in hydrogen sulfide, S 90.9
  formed: N-S in NS 66.6, C-H in CCc1nc(C=O)cs1 92.3

CCc1cc(N)[nH]n1 + chloromethane, CCl → methane, C + CCc1n[nH]c(N)c1Cl: ΔH -4.2 kcal/mol
  broken: H-C in CCc1cc(N)[nH]n1 120.2, C-Cl in chloromethane, CCl 83.6
  formed: H-C in methane, C 104.7, C-Cl in CCc1n[nH]c(N)c1Cl 103.3